Reaction energies, computed (isolated molecules, 298.15 K, ±2 kJ/mol):

| reaction | type | ΔH (kJ/mol) |
| --- | --- | --- |
| C#CCCC(C)Cc1ccccc1 + ClCl (chlorine) ⇌ C#CCCC(C)Cc1cccc(Cl)c1 + Cl (hydrogen chloride) | chlorination of the aromatic ring | -124.8 |
| C#CCCC(C)Cc1ccccc1 + ClCl (chlorine) ⇌ C#CCCC(C)(Cl)Cc1ccccc1 + Cl (hydrogen chloride) | chlorination of a saturated carbon | -134.5 |
| C#CCCC(C)Cc1ccccc1 + ClCl (chlorine) ⇌ C#CCCC(C)Cc1ccccc1Cl + Cl (hydrogen chloride) | chlorination of the aromatic ring | -125.4 |
| C#CCCC(C)Cc1ccccc1 + O[N+](=O)[O-] (nitric acid) ⇌ C#CCCC(C)Cc1ccc([N+](=O)[O-])cc1 + O (water) | nitration of the aromatic ring with nitric acid | -131.1 |
| C#CCCC(C)N + ClCl (chlorine) ⇌ C#CC(Cl)CC(C)N + Cl (hydrogen chloride) | chlorination of a saturated carbon | -115.2 |
| C#CCCC(C)N + C (methane) ⇌ C#CCCC + CCN (ethylamine) | exchange of groups with methane | 26.0 |
| C#CCCC(C)N + ClCl (chlorine) ⇌ C#CCCC(N)CCl + Cl (hydrogen chloride) | chlorination of a saturated carbon | -121.2 |
| C#CCCC(C)N + [H][H] (hydrogen) ⇌ C=CCCC(C)N | hydrogenation of the C#C bond to C=C | -165.6 |
| C#CCCC(C)N(C)C + C (methane) ⇌ C#CC (propyne) + CCC(C)N(C)C | exchange of groups with methane | 13.0 |
| C#CCCC(C)N(C)C + [H][H] (hydrogen) ⇌ C=CCCC(C)N(C)C | hydrogenation of the C#C bond to C=C | -165.2 |
| C#CCCC(C)N(C)C + ClCl (chlorine) ⇌ C#CCCC(C)(Cl)N(C)C + Cl (hydrogen chloride) | chlorination of a saturated carbon | -152.1 |
| C#CCCC(C)N(C)C + C (methane) ⇌ C#CCCC + CCN(C)C | exchange of groups with methane | 17.3 |
| C#CCCC(C)ON=O + [H][H] (hydrogen) ⇌ C=CCCC(C)ON=O | hydrogenation of the C#C bond to C=C | -166.7 |
| C#CCCC(C)ON=O + C (methane) ⇌ C#CC (propyne) + CCC(C)ON=O | exchange of groups with methane | 10.2 |
| C#CCCC(C)ON=O + O (water) ⇌ C#CCCC(C)O + O=NO | hydrolysis of the nitrite | 23.5 |
| C#CCCC(C)ON=O + ClCl (chlorine) ⇌ C#CCCC(C)(Cl)ON=O + Cl (hydrogen chloride) | chlorination of a saturated carbon | -125.2 |
| C#CCCC(C)OOC + [H][H] (hydrogen) ⇌ C=CCCC(C)OOC | hydrogenation of the C#C bond to C=C | -165.4 |
| C#CCCC(C)OOC + ClCl (chlorine) ⇌ C#CC(Cl)CC(C)OOC + Cl (hydrogen chloride) | chlorination of a saturated carbon | -111.4 |
| C#CCCC(C)OOC + C (methane) ⇌ C#C (acetylene) + CCCC(C)OOC | exchange of groups with methane | 33.8 |
| C#CCCC(C)OOC + C (methane) ⇌ C#CCCC + CCOOC | exchange of groups with methane | 31.0 |
| C#CCCC(C)S + C (methane) ⇌ C#CCCCS + CC (ethane) | exchange of groups with methane | 19.5 |
| C#CCCC(C)S + [H][H] (hydrogen) ⇌ C=CCCC(C)S | hydrogenation of the C#C bond to C=C | -165.9 |
| C#CCCC(C)S + ClCl (chlorine) ⇌ C#CC(Cl)CC(C)S + Cl (hydrogen chloride) | chlorination of a saturated carbon | -112.1 |
| C#CCCC(C)S + ClCl (chlorine) ⇌ C#CCCC(C)(S)Cl + Cl (hydrogen chloride) | chlorination of a saturated carbon | -121.8 |
| C#CCCC(C)[N+](=O)[O-] + C (methane) ⇌ C#CCCC[N+](=O)[O-] + CC (ethane) | exchange of groups with methane | 25.5 |
| C#CCCC(C)[N+](=O)[O-] + [H][H] (hydrogen) ⇌ C=CCCC(C)[N+](=O)[O-] | hydrogenation of the C#C bond to C=C | -169.3 |
| C#CCCC(C)[N+](=O)[O-] + ClCl (chlorine) ⇌ C#CCCC(CCl)[N+](=O)[O-] + Cl (hydrogen chloride) | chlorination of a saturated carbon | -107.3 |
| C#CCCC(C)[N+](=O)[O-] + 3 [H][H] (hydrogen) ⇌ C#CCCC(C)N + 2 O (water) | reduction of the nitro group with hydrogen | -428.1 |
| C=CC(C)CCC#N + O (water) ⇌ CC(O)C(C)CCC#N | addition of water to the C=C bond | -47.4 |
| C=CC(C)CCC#N + BrBr (bromine) ⇌ CC(CCC#N)C(Br)CBr | addition of bromine to the C=C bond | -120.2 |
| C=CC(C)CCC#N + Br (hydrogen bromide) ⇌ CC(CCBr)CCC#N | addition of hydrogen bromide to the C=C bond | -63.5 |
| C=CC(C)CCC#N + C (methane) ⇌ C=CCC (1-butene) + CCCC#N | exchange of groups with methane | 20.9 |